## Conformers (computed, gas phase, atoms numbered as in the SMILES, hydrogens last, from a machine-learned potential, ±0.004 eV)

### CSc1cccc2c1NC[C@H](S(=O)(=O)Nc1onnc1C)CC2

{"conformer": "1", "shape": "C1-S2-C3-C4 -99°; C10-C11-S12-O13 41°; C11-S12-N15-C16 63°; S12-N15-C16-O17 -110°", "energy_above_the_lowest_ev": 0.000}
{"conformer": "2", "shape": "C1-S2-C3-C4 -102°; C10-C11-S12-O13 -175°; C11-S12-N15-C16 150°; S12-N15-C16-O17 -139°", "energy_above_the_lowest_ev": 0.067}
{"conformer": "3", "shape": "C1-S2-C3-C4 99°; C10-C11-S12-O13 -77°; C11-S12-N15-C16 -90°; S12-N15-C16-O17 64°", "energy_above_the_lowest_ev": 0.102}
{"conformer": "4", "shape": "C1-S2-C3-C4 -99°; C10-C11-S12-O13 48°; C11-S12-N15-C16 -110°; S12-N15-C16-O17 81°", "energy_above_the_lowest_ev": 0.115}
{"conformer": "5", "shape": "C1-S2-C3-C4 -89°; C10-C11-S12-O13 -76°; C11-S12-N15-C16 76°; S12-N15-C16-O17 -116°", "energy_above_the_lowest_ev": 0.122}

### CSc1cccc2cc(CN)ccc12

{"conformer": "1", "shape": "C1-S2-C3-C4 -106°; C8-C9-C10-N11 126°; C9-C10-N11-H24 178°", "energy_above_the_lowest_ev": 0.000}
{"conformer": "2", "shape": "C1-S2-C3-C4 -107°; C8-C9-C10-N11 -130°; C9-C10-N11-H24 65°", "energy_above_the_lowest_ev": 0.000}
{"conformer": "3", "shape": "C1-S2-C3-C4 -106°; C8-C9-C10-N11 -18°; C9-C10-N11-H24 173°", "energy_above_the_lowest_ev": 0.007}
{"conformer": "4", "shape": "C1-S2-C3-C4 107°; C8-C9-C10-N11 -104°; C9-C10-N11-H24 -61°", "energy_above_the_lowest_ev": 0.007}
{"conformer": "5", "shape": "C1-S2-C3-C4 -106°; C8-C9-C10-N11 18°; C9-C10-N11-H24 69°", "energy_above_the_lowest_ev": 0.009}

### CSc1ccccc1B(O)O

{"conformer": "1", "shape": "C1-S2-C3-C4 -99°; C7-C8-B9-O10 9°; C8-B9-O10-H19 -179°; C8-B9-O11-H20 1°", "energy_above_the_lowest_ev": 0.000}
{"conformer": "2", "shape": "C1-S2-C3-C4 112°; C7-C8-B9-O10 -26°; C8-B9-O10-H19 -5°; C8-B9-O11-H20 5°", "energy_above_the_lowest_ev": 0.155}

### CSc1ccccc1C(=O)CN[C@H]1NN(C)C[C@H]1/C=N/O

{"conformer": "1", "shape": "C1-S2-C3-C4 106°; C7-C8-C9-O10 -69°; C8-C9-C11-N12 165°; C9-C11-N12-C13 161°; C11-N12-C13-N14 71°", "energy_above_the_lowest_ev": 0.000}
{"conformer": "2", "shape": "C1-S2-C3-C4 -101°; C7-C8-C9-O10 83°; C8-C9-C11-N12 -171°; C9-C11-N12-C13 77°; C11-N12-C13-N14 76°", "energy_above_the_lowest_ev": 0.002}
{"conformer": "3", "shape": "C1-S2-C3-C4 118°; C7-C8-C9-O10 -49°; C8-C9-C11-N12 -25°; C9-C11-N12-C13 -164°; C11-N12-C13-N14 176°", "energy_above_the_lowest_ev": 0.055}
{"conformer": "4", "shape": "C1-S2-C3-C4 109°; C7-C8-C9-O10 -63°; C8-C9-C11-N12 174°; C9-C11-N12-C13 -87°; C11-N12-C13-N14 73°; hydrogen bond N14-H···O10 2.28 Å", "energy_above_the_lowest_ev": 0.061}
{"conformer": "5", "shape": "C1-S2-C3-C4 -66°; C7-C8-C9-O10 -57°; C8-C9-C11-N12 -80°; C9-C11-N12-C13 -59°; C11-N12-C13-N14 89°", "energy_above_the_lowest_ev": 0.071}

### CSc1ccccc1C(=O)CN[C@H]1NN(C)C[C@@H]1/C=N/O

{"conformer": "1", "shape": "C1-S2-C3-C4 -103°; C7-C8-C9-O10 85°; C8-C9-C11-N12 -169°; C9-C11-N12-C13 79°; C11-N12-C13-N14 90°", "energy_above_the_lowest_ev": 0.000}
{"conformer": "2", "shape": "C1-S2-C3-C4 102°; C7-C8-C9-O10 -79°; C8-C9-C11-N12 171°; C9-C11-N12-C13 152°; C11-N12-C13-N14 76°", "energy_above_the_lowest_ev": 0.003}
{"conformer": "3", "shape": "C1-S2-C3-C4 -71°; C7-C8-C9-O10 -40°; C8-C9-C11-N12 -142°; C9-C11-N12-C13 75°; C11-N12-C13-N14 -42°", "energy_above_the_lowest_ev": 0.009}
{"conformer": "4", "shape": "C1-S2-C3-C4 -61°; C7-C8-C9-O10 -64°; C8-C9-C11-N12 176°; C9-C11-N12-C13 -87°; C11-N12-C13-N14 165°", "energy_above_the_lowest_ev": 0.014}
{"conformer": "5", "shape": "C1-S2-C3-C4 -59°; C7-C8-C9-O10 -50°; C8-C9-C11-N12 -22°; C9-C11-N12-C13 -178°; C11-N12-C13-N14 174°", "energy_above_the_lowest_ev": 0.078}

### CSc1ccccc1C(=O)Nc1n[nH]c2c1CCCN2

{"conformer": "1", "shape": "C1-S2-C3-C4 -119°; C7-C8-C9-O10 29°; C8-C9-N11-C12 179°; C9-N11-C12-N13 -147°", "energy_above_the_lowest_ev": 0.000}
{"conformer": "2", "shape": "C1-S2-C3-C4 119°; C7-C8-C9-O10 -27°; C8-C9-N11-C12 -177°; C9-N11-C12-N13 147°", "energy_above_the_lowest_ev": 0.000}
{"conformer": "3", "shape": "C1-S2-C3-C4 -120°; C7-C8-C9-O10 29°; C8-C9-N11-C12 -177°; C9-N11-C12-N13 176°", "energy_above_the_lowest_ev": 0.034}
{"conformer": "4", "shape": "C1-S2-C3-C4 100°; C7-C8-C9-O10 -105°; C8-C9-N11-C12 -180°; C9-N11-C12-N13 143°", "energy_above_the_lowest_ev": 0.038}
{"conformer": "5", "shape": "C1-S2-C3-C4 145°; C7-C8-C9-O10 125°; C8-C9-N11-C12 166°; C9-N11-C12-N13 -142°", "energy_above_the_lowest_ev": 0.118}